Calculated conformers (gas phase, atoms numbered as in the SMILES, hydrogens last, ±0.004 eV):

**CS(=O)(=O)c1cc2nccnc2nn1**

conformer: shape | energy above the lowest (eV)
1: C1-S2-C5-C6 135° | 0.000
2: C1-S2-C5-C6 1° | 0.264

**CS(=O)(=O)c1cc2nnccc2nn1**

1: C1-S2-C5-C6 134° | 0.000
2: C1-S2-C5-C6 0° | 0.237